# Electron affinities of radicals (computed, isolated molecules, 298.15 K, from a machine-learned potential, ±0.5 kcal/mol)

{"radical": "[C]#Cc1nc(CC)no1", "anion": "[C-]#Cc1nc(CC)no1", "electron_affinity_kcal_per_mol": 93.1}